Calculated electron affinities of radicals (gas phase, 298.15 K, from a machine-learned potential, ±0.5 kcal/mol)

radical	anion	electron affinity (kcal/mol)
O=S(=O)([CH]S)NCO	O=S(=O)([CH-]S)NCO	53.6
C[N]C(=O)NCOC	C[N-]C(=O)NCOC	58.8
CNC(=O)[N]COC	CNC(=O)[N-]COC	59.8
O=S(=O)(C[S])NCO	O=S(=O)(C[S-])NCO	71.9
O=S(=O)(CS)[N]CO	O=S(=O)(CS)[N-]CO	82.0